Reaction energies (calculated, gas phase, 298.15 K, machine-learned potential, ±0.03 eV):

{"reaction": "COCC=CCC(C)C + Br = COCC(Br)CCC(C)C", "delta_h_ev": -0.759, "gibbs_energy_of_reaction_ev": -0.285}
{"reaction": "COCC=CCC(C)C + ClCl = COC(Cl)C=CCC(C)C + Cl", "delta_h_ev": -1.491, "gibbs_energy_of_reaction_ev": -1.461}
{"reaction": "COCC=CCC(C)C + Cl = COCC(Cl)CCC(C)C", "delta_h_ev": -0.657, "gibbs_energy_of_reaction_ev": -0.172}
{"reaction": "COCC=CCC(C)C + C = CC(C)C + CC=CCOC", "delta_h_ev": 0.120, "gibbs_energy_of_reaction_ev": 0.052}
{"reaction": "COCC=CCN(C)C + Cl = COCC(Cl)CCN(C)C", "delta_h_ev": -0.692, "gibbs_energy_of_reaction_ev": -0.212}
{"reaction": "COCC=CCN(C)C + Br = COCC(Br)CCN(C)C", "delta_h_ev": -0.812, "gibbs_energy_of_reaction_ev": -0.328}
{"reaction": "COCC=CCN(C)C + C = CC=CCOC + CN(C)C", "delta_h_ev": 0.165, "gibbs_energy_of_reaction_ev": 0.098}
{"reaction": "COCC=CCN(C)C + [H][H] = COCCCCN(C)C", "delta_h_ev": -1.260, "gibbs_energy_of_reaction_ev": -0.858}
{"reaction": "COCC=CCOC + C = C=CCOC + CCOC", "delta_h_ev": 0.155, "gibbs_energy_of_reaction_ev": 0.060}
{"reaction": "COCC=CCOC + O = COCCC(O)COC", "delta_h_ev": -0.593, "gibbs_energy_of_reaction_ev": -0.107}
{"reaction": "COCC=CCOC + [H][H] = COCCCCOC", "delta_h_ev": -1.324, "gibbs_energy_of_reaction_ev": -0.923}
{"reaction": "COCC=CCOC + C = CC=CCOC + COC", "delta_h_ev": 0.180, "gibbs_energy_of_reaction_ev": 0.093}
{"reaction": "COCC=CCOOC + C = CC=CCOC + COOC", "delta_h_ev": 0.206, "gibbs_energy_of_reaction_ev": 0.108}
{"reaction": "COCC=CCOOC + C=CC=C = COCC1CC=CCC1COOC", "delta_h_ev": -1.733, "gibbs_energy_of_reaction_ev": -1.087}
{"reaction": "COCC=CCOOC + ClCl = COOCC=CC(Cl)OC + Cl", "delta_h_ev": -1.458, "gibbs_energy_of_reaction_ev": -1.421}
{"reaction": "COCC=CCOOC + BrBr = COCC(Br)C(Br)COOC", "delta_h_ev": -1.210, "gibbs_energy_of_reaction_ev": -0.696}
{"reaction": "CSCC=CCBr + C = C=CCBr + CCSC", "delta_h_ev": 0.293, "gibbs_energy_of_reaction_ev": 0.195}
{"reaction": "CSCC=CCBr + Br = CSCC(Br)CCBr", "delta_h_ev": -0.691, "gibbs_energy_of_reaction_ev": -0.226}
{"reaction": "CSCC=CCBr + O = CSCC(O)CCBr", "delta_h_ev": -0.425, "gibbs_energy_of_reaction_ev": 0.082}
{"reaction": "CSCC=CCBr + ClCl = ClCSCC=CCBr + Cl", "delta_h_ev": -1.233, "gibbs_energy_of_reaction_ev": -1.179}
{"reaction": "CSCC=CCC(=O)O + C = C=CCSC + CCC(=O)O", "delta_h_ev": 0.190, "gibbs_energy_of_reaction_ev": 0.082}
{"reaction": "CSCC=CCC(=O)O + ClCl = O=C(O)CC=CCSCCl + Cl", "delta_h_ev": -1.130, "gibbs_energy_of_reaction_ev": -1.086}
{"reaction": "CSCC=CCC(=O)O + CN = CNC(=O)CC=CCSC + O", "delta_h_ev": -0.271, "gibbs_energy_of_reaction_ev": -0.226}
{"reaction": "CSCC=CCC(=O)O + Cl = CSCCC(Cl)CC(=O)O", "delta_h_ev": -0.597, "gibbs_energy_of_reaction_ev": -0.117}